## Calculated bond strengths (isolated molecules, 298.15 K, some bonds left out, machine-learned potential, ±0.6 kcal/mol)

### C[Si](C)(C)C1OCCC(N=Cc2nnc3ccncc3n2)S1

| bond | radicals formed | bond dissociation enthalpy (kcal/mol) |
| --- | --- | --- |
| C-N | C[Si](C)(C)C1OCC[CH]S1 + [N]=Cc1nnc2ccncc2n1 | 72.6 |
| C-H | C[Si](C)(C)C1OCC[C](N=Cc2nnc3ccncc3n2)S1 + [H] | 74.7 |
| C-Si | C[Si](C)C + [CH]1OCCC(N=Cc2nnc3ccncc3n2)S1 | 84.1 |
| C-H | C[Si](C)(C)[C]1OCCC(N=Cc2nnc3ccncc3n2)S1 + [H] | 87.5 |
| C-Si | [CH3] + C[Si](C)C1OCCC(N=Cc2nnc3ccncc3n2)S1 | 93.5 |
| C-H | C[Si](C)(C)C1OCCC(N=[C]c2nnc3ccncc3n2)S1 + [H] | 94.9 |
| C-H | C[Si](C)(C)C1OC[CH]C(N=Cc2nnc3ccncc3n2)S1 + [H] | 100.1 |
| C-H | [CH2][Si](C)(C)C1OCCC(N=Cc2nnc3ccncc3n2)S1 + [H] | 101.3 |
| C-C | [CH]=NC1CCOC([Si](C)(C)C)S1 + [c]1nnc2ccncc2n1 | 102.8 |
| C-H | C[Si](C)(C)C1OCCC(N=Cc2nnc3ccn[c]c3n2)S1 + [H] | 107.8 |
| C-H | C[Si](C)(C)C1OCCC(N=Cc2nnc3c[c]ncc3n2)S1 + [H] | 109.6 |
| C-H | C[Si](C)(C)C1OCCC(N=Cc2nnc3[c]cncc3n2)S1 + [H] | 115.3 |

### C[Si](C)(C)CC(=O)c1ccncc1

| bond | radicals formed | bond dissociation enthalpy (kcal/mol) |
| --- | --- | --- |
| C-C | [CH2][Si](C)(C)C + O=[C]c1ccncc1 | 86.4 |
| C-Si | C[Si](C)C + [CH2]C(=O)c1ccncc1 | 88.5 |
| C-Si | [CH3] + C[Si](C)CC(=O)c1ccncc1 | 93.5 |
| C-H | C[Si](C)(C)[CH]C(=O)c1ccncc1 + [H] | 94.7 |
| C-C | C[Si](C)(C)C[C]=O + [c]1ccncc1 | 95.7 |
| C-H | [CH2][Si](C)(C)CC(=O)c1ccncc1 + [H] | 101.3 |
| C-H | C[Si](C)(C)CC(=O)c1c[c]ncc1 + [H] | 107.4 |
| C-H | C[Si](C)(C)CC(=O)c1[c]cncc1 + [H] | 111.7 |

### C[Si](C)(C)CC(=O)c1cnc[nH]1

| bond | radicals formed | bond dissociation enthalpy (kcal/mol) |
| --- | --- | --- |
| C-C | [CH2][Si](C)(C)C + O=[C]c1cnc[nH]1 | 88.6 |
| C-Si | C[Si](C)C + [CH2]C(=O)c1cnc[nH]1 | 88.8 |
| C-Si | [CH3] + C[Si](C)CC(=O)c1cnc[nH]1 | 92.7 |
| C-H | C[Si](C)(C)[CH]C(=O)c1cnc[nH]1 + [H] | 94.9 |
| N-H | C[Si](C)(C)CC(=O)C1=CN=C[N]1 + [H] | 99.1 |
| C-H | [CH2][Si](C)(C)CC(=O)c1cnc[nH]1 + [H] | 101.3 |
| C-C | C[Si](C)(C)C[C]=O + [c]1cnc[nH]1 | 110.2 |
| C-H | C[Si](C)(C)CC(=O)c1[c]nc[nH]1 + [H] | 116.7 |
| C-H | C[Si](C)(C)CC(=O)c1cn[c][nH]1 + [H] | 117.2 |